**Geometry and vibrations (calculated, isolated molecules, Å, at the energy minimum)**

**FC(F)(F)c1ccc(CB[C@H]2CO2)cc1, C10H10BF3O**

25
FC(F)(F)c1ccc(CB[C@H]2CO2)cc1
C 0.1748 0.8078 -0.6074
H 0.4856 1.7070 -0.0934
H 1.0012 1.9810 4.4802
F -2.8133 0.9181 -3.4530
H -1.1466 1.8357 -1.9497
C -2.1115 -0.2190 -3.4386
C -0.6488 -1.5165 -1.8927
F -1.4735 -0.2978 -4.6169
F -2.9898 -1.2297 -3.4122
H 2.2923 0.3987 0.9739
C 0.1975 0.7030 2.8608
C 1.6785 -0.4997 0.9478
H 0.1604 -1.6241 2.4276
H -0.7857 0.7899 3.3087
H 2.3052 -1.3829 0.8466
H 2.2945 1.1351 3.4847
C 0.2712 -1.5823 -0.8574
H 0.6638 -2.5419 -0.5483
C 1.2638 1.4609 3.5682
O 0.7028 1.9778 2.3859
H -0.9764 -2.4184 -2.3893
C -0.7457 0.8804 -1.6455
C 0.7078 -0.4214 -0.2130
B 0.6475 -0.5801 2.1201
C -1.1556 -0.2818 -2.2869

Frequencies (harmonic, cm-1): 4, 34, 54, 67, 95, 132, 165, 202, 236, 289, 318, 346, 401, 410, 421, 510, 527, 584, 598, 610, 644, 744, 749, 757, 813, 816, 842, 860, 868, 894, 922, 953, 978, 998, 1018, 1038, 1090, 1091, 1112, 1143, 1162, 1172, 1175, 1190, 1202, 1206, 1212, 1254, 1279, 1336, 1349, 1359, 1386, 1448, 1475, 1524, 1552, 1625, 1664, 2624, 3070, 3103, 3135, 3144, 3183, 3195, 3201, 3206, 3215
Zero-point energy: 115.8 kcal/mol
Entropy at 298.15 K (vibrations below 60 cm^-1 counted as 60): 493.2 J/(mol K)
Rotational constants (GHz): 1.535, 0.261, 0.243

**FC(F)(F)c1ccc(CB[SiH3])cc1, C8H10BF3Si**

23
FC(F)(F)c1ccc(CB[SiH3])cc1
F 2.7289 -3.1405 0.5342
H -0.7590 3.3614 1.2103
C 0.5560 -1.8642 -0.7147
Si 0.0231 3.3987 -0.0470
C -1.8171 1.0855 -1.1333
H 0.0379 1.8573 -2.3811
H 1.4538 3.2476 0.2950
H -0.1555 4.7432 -0.6455
C 1.6362 -2.9126 1.2725
C 0.7632 -1.8574 0.6619
B -0.5970 2.0314 -1.3853
C -0.7021 0.0319 0.8823
H 1.0533 -2.5986 -1.3318
H -2.5594 1.4391 -0.4225
H 0.3129 -0.9019 2.5278
F 0.9912 -4.0840 1.3767
H -1.1893 0.7716 1.5031
F 2.0449 -2.5814 2.5001
C -0.9428 0.0252 -0.4945
C -0.2820 -0.9203 -1.2873
H -2.2976 0.6924 -2.0257
H -0.4391 -0.9153 -2.3573
C 0.1393 -0.9091 1.4623

Frequencies (harmonic, cm-1): 8, 32, 55, 86, 114, 147, 175, 204, 246, 316, 343, 395, 409, 419, 490, 510, 536, 585, 596, 609, 640, 645, 743, 752, 792, 819, 850, 856, 868, 910, 952, 963, 977, 992, 1007, 1037, 1065, 1091, 1130, 1148, 1166, 1179, 1206, 1210, 1217, 1337, 1348, 1358, 1445, 1487, 1548, 1622, 1662, 2218, 2224, 2237, 2606, 3079, 3144, 3187, 3188, 3208, 3217
Zero-point energy: 100.9 kcal/mol
Entropy at 298.15 K (vibrations below 60 cm^-1 counted as 60): 482.2 J/(mol K)
Rotational constants (GHz): 1.484, 0.325, 0.302

**FC(F)BCC(F)F, C3H5BF4**

13
FC(F)BCC(F)F
H 2.1970 1.6278 -0.1326
C 1.8464 0.7207 -0.6351
C -1.6834 -0.6246 0.7782
F 1.3710 1.1039 -1.8605
H -1.4609 -1.6315 1.1288
B 0.7687 -0.0780 0.2160
H -1.0497 0.8765 -0.5912
H 1.1637 -0.6507 1.1789
F -1.6884 0.1978 1.8661
F -2.9501 -0.6281 0.2857
F 2.9433 -0.0662 -0.8680
H -0.7427 -0.7462 -1.1277
C -0.7148 -0.1015 -0.2387

Frequencies (harmonic, cm-1): 22, 45, 97, 104, 204, 313, 387, 438, 509, 527, 552, 617, 801, 916, 974, 1032, 1058, 1090, 1124, 1158, 1181, 1216, 1322, 1365, 1384, 1405, 1412, 1454, 2663, 3012, 3029, 3080, 3102
Zero-point energy: 53.7 kcal/mol
Entropy at 298.15 K (vibrations below 60 cm^-1 counted as 60): 393.0 J/(mol K)
Rotational constants (GHz): 4.705, 0.773, 0.722

**FC(F)CBc1ccncc1, C7H8BF2N**

19
FC(F)CBc1ccncc1
C 0.7437 1.8496 0.7685
H 0.4085 2.6780 0.1591
C 0.3284 0.5462 0.4729
H -1.9979 -1.3389 -0.4076
N 2.0474 1.1080 2.6409
C -1.6641 -1.2645 -2.4909
C 1.6534 -0.1402 2.3682
C 1.5931 2.0786 1.8446
H 0.5419 -1.4998 1.1498
H -0.9839 1.2229 -1.3629
C -1.1567 -1.1455 -1.0857
C 0.8122 -0.4651 1.3125
H 1.9265 3.0807 2.0812
H -2.4404 -0.5435 -2.7440
H -0.4334 -1.9436 -0.9096
F -0.6338 -1.0840 -3.3669
H 2.0348 -0.9105 3.0258
B -0.6177 0.2810 -0.7261
F -2.1620 -2.5093 -2.7297

Frequencies (harmonic, cm-1): 31, 41, 86, 109, 190, 221, 282, 376, 401, 461, 483, 554, 576, 623, 676, 751, 810, 822, 902, 913, 971, 992, 1006, 1008, 1028, 1066, 1094, 1105, 1130, 1157, 1220, 1233, 1241, 1247, 1340, 1357, 1391, 1415, 1436, 1450, 1526, 1581, 1639, 2605, 3013, 3083, 3102, 3173, 3175, 3192, 3195
Zero-point energy: 89.3 kcal/mol
Entropy at 298.15 K (vibrations below 60 cm^-1 counted as 60): 421.2 J/(mol K)
Rotational constants (GHz): 3.397, 0.419, 0.392